**Geometry (computed, gas phase, Å, at the energy minimum)**

29
C12H13F2NO
H -3.106 2.639 1.944
C -0.913 1.650 -0.442
C -2.083 2.143 0.124
F 1.899 2.569 -1.458
C -0.732 -3.184 -0.897
H 3.215 1.145 -0.953
O 2.560 -0.986 -1.017
H 1.462 -3.207 -0.965
C -2.195 2.256 1.506
H 0.877 1.105 2.382
C 0.397 -1.510 -0.147
H -0.053 -1.237 0.806
C 2.360 1.672 -0.549
H -1.619 -1.101 -1.100
C 0.039 1.392 1.763
C 0.661 -3.023 -0.253
C -1.133 1.884 2.324
N 1.345 0.751 -0.197
H -2.903 2.441 -0.513
H -1.215 1.981 3.397
H -0.299 -1.495 -2.226
H -0.827 -3.880 -1.726
H -0.806 1.561 -1.514
C -0.707 -1.677 -1.232
F 2.728 2.404 0.532
C 0.140 1.266 0.381
C 1.539 -0.595 -0.488
H 0.865 -3.557 0.671
H -1.496 -3.407 -0.154

Structure: O=C(C1CCC1)N(c1ccccc1)C(F)F

24
C9H9F3N2O
C -1.558 1.528 1.635
C -1.770 1.172 -0.482
C -2.511 2.058 0.542
H -1.575 1.578 -1.471
N 0.977 -0.585 -0.371
F 2.657 -3.786 0.032
H -2.341 3.114 0.341
N 2.418 -1.742 -1.617
H 0.148 1.888 0.310
C 1.737 -1.734 -0.508
C 0.103 -0.216 0.691
H -1.189 2.226 2.380
H -2.241 0.194 -0.582
F 0.629 -3.459 0.654
C 1.812 -2.868 0.481
H -1.957 0.647 2.132
C -0.582 1.108 0.522
C 1.229 0.162 -1.513
H -3.575 1.886 0.674
H 2.537 -0.310 -3.208
C 2.106 -0.560 -2.255
F 2.254 -2.461 1.672
H 0.763 1.113 -1.684
O -0.070 -0.954 1.622

Structure: O=C(C1CCC1)n1ccnc1C(F)(F)F

39
C12H19BN4O3
C -1.804 -0.928 -1.023
C 2.330 0.297 -1.779
B -0.580 0.327 6.140
O -2.586 0.599 1.230
C 1.083 1.314 -3.706
H 1.448 -1.502 -1.028
O 0.326 -0.203 6.990
C -0.875 -0.739 0.170
C 1.965 1.595 -2.494
H 1.438 2.266 -1.810
N -0.977 -0.241 2.604
H 2.874 2.115 -2.798
H -0.507 -1.705 0.521
H -2.213 0.040 -1.313
C 0.343 0.118 -0.220
H -0.776 0.316 -4.179
N 0.349 -0.949 4.077
C -1.046 -1.567 -2.182
N 0.074 -1.042 2.815
O -1.495 1.199 6.616
H -0.782 1.172 -2.653
H 0.927 -0.806 6.547
H 1.016 0.223 0.633
H -2.092 1.513 5.933
C -0.556 -0.076 4.619
H 2.937 0.504 -0.895
H -0.007 1.118 -0.487
H 0.808 2.246 -4.201
H 1.650 0.723 -4.431
H -2.653 -1.550 -0.738
H -1.713 -1.683 -3.039
C 1.102 -0.524 -1.381
N -1.397 0.376 3.702
H -0.735 -2.573 -1.886
C -0.168 0.541 -3.301
H 2.947 -0.308 -2.450
C 0.189 -0.766 -2.592
H 0.759 -1.370 -3.308
C -1.601 -0.069 1.300

Structure: O=C([C@H]1CC[C@H]2CCCC[C@H]2C1)n1nnc(B(O)O)n1